Calculated enthalpies of isomers (isolated molecules, 298.15 K, ±1 kJ/mol)

C7H14BrN

isomer,relative enthalpy (kJ/mol)
CC(C)(C)C/N=C/CBr,0.0
CC(C)(C)C/N=C\CBr,16.7

C17H34FN3S2

isomer,relative enthalpy (kJ/mol)
CNC1(NC)[C@H](S)C[C@H](F)[C@@H]2C[C@@H](C(C)(C)C)CCSC[C@]21N,0.0
CNC1(NC)[C@H](S)C[C@H](F)[C@H]2C[C@H](C(C)(C)C)CCSC[C@@]21N,0.7
CNC1(NC)[C@H](S)C[C@H](F)[C@H]2C[C@@H](C(C)(C)C)CCSC[C@]21N,7.7
CNC1(NC)[C@H](S)C[C@H](F)[C@H]2C[C@H](C(C)(C)C)CCSC[C@]21N,8.5

C15H21FN2OS2

isomer,relative enthalpy (kJ/mol)
CS[C@H]1CCC[C@H](OC[C@]2(F)Cc3ccncc3S2)NC1,0.0
CS[C@H]1CCC[C@@H](OC[C@]2(F)Cc3ccncc3S2)NC1,6.3
CS[C@H]1CCC[C@@H](OC[C@@]2(F)Cc3ccncc3S2)NC1,8.4
CS[C@H]1CCC[C@H](OC[C@@]2(F)Cc3ccncc3S2)NC1,13.0

C5H10ClNO2

isomer,relative enthalpy (kJ/mol)
COC/C(CCCl)=N/O,0.0
COC/C(CCCl)=N\O,2.2